Computed acidities (gas phase, 298.15 K, ±2 kJ/mol)

C#Cc1cnno1

ion formed: atom, deprotonation enthalpy (kJ/mol)
- [C-]#Cc1cnno1: C, 1482

C#Cc1cnsc1NC

- C#Cc1cnsc1[N-]C: N, 1442
- [C-]#Cc1cnsc1NC: C, 1534

C#Cc1coc(C(C=O)OC2(C#N)CC2CN)n1

- C#Cc1coc([C-](C=O)OC2(C#N)CC2CN)n1: C, 1368
- [C-]#Cc1coc(C(C=O)OC2(C#N)CC2CN)n1: C, 1502

C#Cc1csc(CC(OC)C(c2cccnc2)[Si](C)(C)C)c1

- [C-]#Cc1csc(CC(OC)C(c2cccnc2)[Si](C)(C)C)c1: C, 1544

C#Cc1n[nH]cc1CC12CCCCCOC1CSC2

- C#Cc1n[n-]cc1CC12CCCCCOC1CSC2: N, 1418
- [C-]#Cc1n[nH]cc1CC12CCCCCOC1CSC2: C, 1537

C#Cc1n[nH]nc1CC([Si](C)(CSC)c1nscc1N)S(N)(=O)=O

- C#Cc1n[n-]nc1CC([Si](C)(CSC)c1nscc1N)S(N)(=O)=O: N, 1354
- C#Cc1n[nH]nc1CC([Si](C)(CSC)c1nscc1N)S([NH-])(=O)=O: N, 1386
- C#Cc1n[nH]nc1C[C-]([Si](C)(CSC)c1nscc1N)S(N)(=O)=O: C, 1432
- [C-]#Cc1n[nH]nc1CC([Si](C)(CSC)c1nscc1N)S(N)(=O)=O: C, 1461
- C#Cc1n[nH]nc1CC([Si](C)(CSC)c1nscc1[NH-])S(N)(=O)=O: N, 1462

C#Cc1n[nH]nc1OC

- C#Cc1n[n-]nc1OC: N, 1409

C#Cc1nc(Br)n[nH]1

- C#Cc1nc(Br)n[n-]1: N, 1369
- [C-]#Cc1nc(Br)n[nH]1: C, 1480